## Computed conformers (isolated molecules, atoms numbered as in the SMILES, hydrogens last, ±0.1 kcal/mol)

### C#Cc1ccc2ccc(O)cc2n1

conformer,shape,ΔE (kcal/mol)
1,C8-C9-O10-H19 180°,0.00
2,C8-C9-O10-H19 0°,1.17

### CC(C)[C@H]1CC[C@H](C)[C@@]2(Br)CCC[C@@H](N)[C@H]2N1

conformer,shape,ΔE (kcal/mol)
1,C1-C2-C4-C5 -76°; C13-C14-N15-H41 79°; C7 on C9 equatorial; Br10 on C9 axial; N15 on C14 equatorial; N17 on C16 axial,0.00
2,C1-C2-C4-C5 56°; C13-C14-N15-H41 -53°; C7 on C9 equatorial; Br10 on C9 axial; N15 on C14 equatorial; N17 on C16 axial,0.48
3,C1-C2-C4-C5 172°; C13-C14-N15-H41 -54°; C7 on C9 equatorial; Br10 on C9 axial; N15 on C14 equatorial; N17 on C16 axial; hydrogen bond N17-H···N15 2.23 Å,1.43
4,C1-C2-C4-C5 -63°; C13-C14-N15-H41 -55°; C7 on C9 equatorial; Br10 on C9 axial; N15 on C14 equatorial; N17 on C16 axial; hydrogen bond N17-H···N15 2.24 Å,1.99
5,C1-C2-C4-C5 59°; C13-C14-N15-H41 -169°,2.78

### C=C[C@H](S/C=C\N(C)C)c1ccc(OC)cc1

conformer,shape,ΔE (kcal/mol)
1,C1-C2-C3-S4 -108°; C2-C3-S4-C5 -172°; C3-S4-C5-C6 -48°; C5-C6-N7-C8 -51°; C2-C3-C10-C11 -117°,0.00
2,C1-C2-C3-S4 -104°; C2-C3-S4-C5 70°; C3-S4-C5-C6 -102°; C5-C6-N7-C8 155°; C2-C3-C10-C11 -124°,0.26
3,C1-C2-C3-S4 -109°; C2-C3-S4-C5 62°; C3-S4-C5-C6 112°; C5-C6-N7-C8 -156°; C2-C3-C10-C11 -122°,0.43
4,C1-C2-C3-S4 1°; C2-C3-S4-C5 178°; C3-S4-C5-C6 -86°; C5-C6-N7-C8 -16°; C2-C3-C10-C11 -131°,1.27

### CCc1cc(/N=N/c2cnno2)n(C#N)n1

conformer,shape,ΔE (kcal/mol)
1,C1-C2-C3-C4 66°; C4-C5-N6-N7 -1°; N6-N7-C8-C9 -2°,0.00
2,C1-C2-C3-C4 -170°; C4-C5-N6-N7 1°; N6-N7-C8-C9 1°,0.22

### CO[C@H](Cl)CNC(C)=O

conformer,shape,ΔE (kcal/mol)
1,C1-O2-C3-Cl4 -72°; O2-C3-C5-N6 -180°; C3-C5-N6-C7 75°; C5-N6-C7-C8 -172°,0.00
2,C1-O2-C3-Cl4 -72°; O2-C3-C5-N6 -63°; C3-C5-N6-C7 -80°; C5-N6-C7-C8 177°,0.17
3,C1-O2-C3-Cl4 -72°; O2-C3-C5-N6 -63°; C3-C5-N6-C7 -78°; C5-N6-C7-C8 174°,0.21
4,C1-O2-C3-Cl4 -69°; O2-C3-C5-N6 57°; C3-C5-N6-C7 126°; C5-N6-C7-C8 -177°,1.43
5,C1-O2-C3-Cl4 -70°; O2-C3-C5-N6 57°; C3-C5-N6-C7 -108°; C5-N6-C7-C8 170°,1.53

### C=CCCCN

conformer,shape,ΔE (kcal/mol)
1,C1-C2-C3-C4 -121°; C2-C3-C4-C5 58°; C3-C4-C5-N6 59°; C4-C5-N6-H16 -75°,0.00
2,C1-C2-C3-C4 -116°; C2-C3-C4-C5 67°; C3-C4-C5-N6 64°; C4-C5-N6-H16 -174°,0.04
3,C1-C2-C3-C4 -117°; C2-C3-C4-C5 -179°; C3-C4-C5-N6 -180°; C4-C5-N6-H16 -58°,0.26
4,C1-C2-C3-C4 119°; C2-C3-C4-C5 180°; C3-C4-C5-N6 -179°; C4-C5-N6-H16 -64°,0.34
5,C1-C2-C3-C4 -118°; C2-C3-C4-C5 -178°; C3-C4-C5-N6 -62°; C4-C5-N6-H16 -67°,0.36